Computed proton affinities (gas phase, 298.15 K, machine-learned potential, ±1.9 kJ/mol)

C#CCOCS

ion formed	atom	proton affinity (kJ/mol)
C#CC[OH+]CS	O	782.6
C#CCOC[SH2+]	S	779.9

C#CCOCS(C)(=O)=O

ion formed	atom	proton affinity (kJ/mol)
C#CCOCS(C)(=O)=[OH+]	O	821.1
C#CC[OH+]CS(C)(=O)=O	O	774.1

C#CCOCSC

ion formed	atom	proton affinity (kJ/mol)
C#CCOC[SH+]C	S	842.5
C#CC[OH+]CSC	O	801.9

C#CCOC[N+](=O)[O-]

ion formed	atom	proton affinity (kJ/mol)
C#CC[OH+]C[N+](=O)[O-]	O	743.2

C1CC1COCC1CC1

ion formed	atom	proton affinity (kJ/mol)
C1CC1C[OH+]CC1CC1	O	859.8

C=C(C)COCCC

ion formed	atom	proton affinity (kJ/mol)
C=C(C)C[OH+]CCC	O	837.8

C=C(C)COCF

ion formed	atom	proton affinity (kJ/mol)
C=C(C)C[OH+]CF	O	777.0

C=C(C)COCNC(C)=O

ion formed	atom	proton affinity (kJ/mol)
C=C(C)COCNC(C)=[OH+]	O	907.1

C=C(C)COCP(C)C

ion formed	atom	proton affinity (kJ/mol)
C=C(C)COC[PH+](C)C	P	957.6
C=C(C)C[OH+]CP(C)C	O	837.4

C=CCCOCSC

ion formed	atom	proton affinity (kJ/mol)
C=CCC[OH+]CSC	O	840.4
C=CCCOC[SH+]C	S	839.3

C=CCCOCc1cccs1

ion formed	atom	proton affinity (kJ/mol)
C=CCC[OH+]Cc1cccs1	O	858.5

C=CCOCC

ion formed	atom	proton affinity (kJ/mol)
C=CC[OH+]CC	O	828.8